Snowman cut from calcium oxide, Ca17O17, heated, 1.5 ps at each temperature, computed:

temperature (K)  bonds left from before heating  pieces  outcome
300              100%                            1       bends but holds
700              100%                            1       bends but holds
1100             91%                             1       bends but holds
1600             91%                             1       bends but holds
2200             86%                             1       bends but holds